**Effects of one substituent (computed, gas phase, 298.15 K, from a machine-learned potential, ±0.5 kcal/mol)**

Bond dissociation enthalpy

substituent: molecule | product | bond dissociation enthalpy (kcal/mol)
- 2-furyl: CC(CC=O)c1ccco1 | C[CH]c1ccco1 + [CH2]C=O | 67.5
- 4-nitrophenyl: CC(CC=O)c1ccc([N+](=O)[O-])cc1 | C[CH]c1ccc([N+](=O)[O-])cc1 + [CH2]C=O | 68.5
- 4-cyanophenyl: CC(CC=O)c1ccc(C#N)cc1 | C[CH]c1ccc(C#N)cc1 + [CH2]C=O | 68.6
- 4-(trifluoromethyl)phenyl: CC(CC=O)c1ccc(C(F)(F)F)cc1 | C[CH]c1ccc(C(F)(F)F)cc1 + [CH2]C=O | 69.3
- carboxy: CC(CC=O)C(=O)O | C[CH]C(=O)O + [CH2]C=O | 75.9
- trimethylsilyl: CC(CC=O)[Si](C)(C)C | C[CH][Si](C)(C)C + [CH2]C=O | 78.0
- methyl: CC(C)CC=O | C[CH]C + [CH2]C=O | 81.2
- bromo: CC(Br)CC=O | C[CH]Br + [CH2]C=O | 81.6
- 2-oxopropyl: CC(=O)CC(C)CC=O | C[CH]CC(C)=O + [CH2]C=O | 81.6
- carboxymethyl: CC(CC=O)CC(=O)O | C[CH]CC(=O)O + [CH2]C=O | 81.7
- allyl: C=CCC(C)CC=O | C=CC[CH]C + [CH2]C=O | 81.8
- methylsulfonyl: CC(CC=O)S(C)(=O)=O | C[CH]S(C)(=O)=O + [CH2]C=O | 83.4

Deprotonation enthalpy

substituent: molecule | product | deprotonation enthalpy (kcal/mol)
- methylsulfonyl: CS(=O)(=O)C1CC(=O)N(Br)C1 | CS(=O)(=O)C1[CH-]C(=O)N(Br)C1 | 342.8
- carboxy: O=C(O)C1CC(=O)N(Br)C1 | O=C(O)C1[CH-]C(=O)N(Br)C1 | 346.7
- acetoxy: CC(=O)OC1CC(=O)N(Br)C1 | CC(=O)OC1[CH-]C(=O)N(Br)C1 | 351.2
- carbamoyl: NC(=O)C1CC(=O)N(Br)C1 | NC(=O)C1[CH-]C(=O)N(Br)C1 | 351.3
- acetyl: CC(=O)C1CC(=O)N(Br)C1 | CC(=O)C1[CH-]C(=O)N(Br)C1 | 352.8
- methylthio: CSC1CC(=O)N(Br)C1 | CSC1[CH-]C(=O)N(Br)C1 | 352.9
- mercapto: O=C1CC(S)CN1Br | O=C1[CH-]C(S)CN1Br | 353.3
- methoxy: COC1CC(=O)N(Br)C1 | COC1[CH-]C(=O)N(Br)C1 | 356.5
- amino: NC1CC(=O)N(Br)C1 | NC1[CH-]C(=O)N(Br)C1 | 357.8
- vinyl: C=CC1CC(=O)N(Br)C1 | C=CC1[CH-]C(=O)N(Br)C1 | 359.6
- benzyl: O=C1CC(Cc2ccccc2)CN1Br | O=C1[CH-]C(Cc2ccccc2)CN1Br | 359.7
- H: O=C1CCCN1Br | O=C1[CH-]CCN1Br | 363.3

Hydrolysis of the C(=O)-N bond with O

substituent: molecule | product | reaction enthalpy (kcal/mol)
- chloro: COC(=O)CC(=O)N(C)CCl | CNCCl + COC(=O)CC(=O)O | 2.9
- nitro: COC(=O)CC(=O)N(C)C[N+](=O)[O-] | CNC[N+](=O)[O-] + COC(=O)CC(=O)O | 3.1
- acetoxy: COC(=O)CC(=O)N(C)COC(C)=O | CNCOC(C)=O + COC(=O)CC(=O)O | 4.2
- trifluoromethyl: COC(=O)CC(=O)N(C)CC(F)(F)F | CNCC(F)(F)F + COC(=O)CC(=O)O | 5.1
- ethynyl: C#CCN(C)C(=O)CC(=O)OC | C#CCNC + COC(=O)CC(=O)O | 5.2
- carboxymethyl: COC(=O)CC(=O)N(C)CCC(=O)O | CNCCC(=O)O + COC(=O)CC(=O)O | 5.6
- mercapto: COC(=O)CC(=O)N(C)CS | CNCS + COC(=O)CC(=O)O | 5.9
- H: COC(=O)CC(=O)N(C)C | CNC + COC(=O)CC(=O)O | 6.8
- vinyl: C=CCN(C)C(=O)CC(=O)OC | C=CCNC + COC(=O)CC(=O)O | 7.2
- phenyl: COC(=O)CC(=O)N(C)Cc1ccccc1 | CNCc1ccccc1 + COC(=O)CC(=O)O | 7.8
- isopropyl: COC(=O)CC(=O)N(C)CC(C)C | CNCC(C)C + COC(=O)CC(=O)O | 7.8
- benzyl: COC(=O)CC(=O)N(C)CCc1ccccc1 | CNCCc1ccccc1 + COC(=O)CC(=O)O | 7.9